Computed geometry and vibrations of O[C@H]1C[C@@H]1C1CCC1, C7H12O (gas phase, Å, at the energy minimum)

Harmonic vibrations (cm^-1): 66, 124, 130, 244, 288, 338, 386, 431, 469, 624, 762, 784, 821, 892, 914, 933, 941, 950, 964, 1007, 1040, 1058, 1078, 1103, 1128, 1186, 1202, 1216, 1228, 1252, 1256, 1259, 1272, 1287, 1300, 1320, 1399, 1448, 1483, 1491, 1508, 1521, 3034, 3055, 3059, 3067, 3114, 3117, 3129, 3132, 3141, 3157, 3236, 3836
Zero-point energy: 4.847 eV
Entropy at 298.15 K (vibrations below 60 cm^-1 counted as 60): 370.6 J/(mol K)
Rotational constants (GHz): 5.127, 1.105, 0.979

20
O[C@H]1C[C@@H]1C1CCC1
O 1.343 -2.926 -0.003
C 1.477 -1.533 0.009
C 1.592 -0.804 -1.298
C 0.311 -0.756 -0.492
C -0.101 0.509 0.189
C -1.158 0.447 1.316
C -1.720 1.789 0.797
C -1.033 1.495 -0.555
H 2.195 -3.303 -0.228
H 2.011 -1.132 0.863
H 2.199 0.089 -1.335
H 1.592 -1.411 -2.191
H -0.496 -1.368 -0.875
H 0.783 1.044 0.545
H -1.858 -0.369 1.134
H -0.809 0.394 2.345
H -2.798 1.927 0.801
H -1.251 2.633 1.300
H -1.700 0.952 -1.225
H -0.579 2.322 -1.097